**Computed tautomers (isolated molecules, 298.15 K, machine-learned potential, ±1.5 kJ/mol)**

tautomer A: tautomer B; ΔH (A to B) (kJ/mol); ΔG (A to B) (kJ/mol); B at equilibrium (%)
- COC(O)=CC(=O)Cl: COC(=O)CC(=O)Cl; -31.0; -36.5; >99
- COC(=O)C=C(O)Cl: COC(=O)CC(=O)Cl; -22.1; -27.9; >99